Computed isomers (gas phase, 298.15 K, ±0.012 eV):

C2H7O6P

isomer: ΔH relative to the lowest isomer listed (eV)
- O=P(O)(O)OCC(O)O: 0.000
- O=P(O)(O)O[C@@H](O)CO: 0.036

C7H12O4S

- CC(=O)C/C=C\[C@@H](O)S(C)(=O)=O: 0.000
- CC(=O)C/C=C/[C@@H](O)S(C)(=O)=O: 0.021

C15H24OS2

- C=C[C@@H]1C[C@@H](C[C@@H]2CCCS2)C[C@H]1CO[C@@H]1CS1: 0.000
- C=C[C@@H]1C[C@@H](C[C@H]2CCCS2)C[C@@H]1CO[C@H]1CS1: 0.025
- C=C[C@@H]1C[C@@H](C[C@@H]2CCCS2)C[C@@H]1CO[C@H]1CS1: 0.038
- C=C[C@@H]1C[C@@H](C[C@H]2CCCS2)C[C@@H]1CO[C@@H]1CS1: 0.067